**Electron affinities of radicals (computed, isolated molecules, 298.15 K, machine-learned potential, ±2 kJ/mol)**

| radical | anion | electron affinity (kJ/mol) |
| --- | --- | --- |
| C=C(C)C1=CC=C(COC)[N]1 | C=C(C)c1ccc(COC)[n-]1 | 218.9 |
| [O]C(=O)CC=CC=C[N+](=O)[O-] | O=C([O-])CC=CC=C[N+](=O)[O-] | 389.3 |
| O=C(O)[CH]C=CC=C[N+](=O)[O-] | O=C(O)[CH-]C=CC=C[N+](=O)[O-] | 279.1 |
| C=CCC(=N)[O] | C=CCC(=N)[O-] | 284.2 |